Enthalpies of homolysis, calculated (gas phase, 298.15 K, machine-learned potential, ±2 kJ/mol)

CCCC(C)(C)C(C)(C)C:

bond: radicals formed | enthalpy of homolysis (kJ/mol)
C-C: CCC[C](C)C + tert-butyl radical, C[C](C)C | 323.1
C-C: [CH2]CC + C[C](C)C(C)(C)C | 343.6
C-C: CCCC(C)(C)[C](C)C + methyl radical, [CH3] | 347.3
C-C: CCC[C](C)C(C)(C)C + methyl radical, [CH3] | 348.6
C-C: ethyl radical, [CH2]C + [CH2]C(C)(C)C(C)(C)C | 361.5
C-C: methyl radical, [CH3] + [CH2]CC(C)(C)C(C)(C)C | 370.8
C-H: CC[CH]C(C)(C)C(C)(C)C + hydrogen atom, [H] | 408.2
C-H: C[CH]CC(C)(C)C(C)(C)C + hydrogen atom, [H] | 410.2
C-H: [CH2]C(C)(CCC)C(C)(C)C + hydrogen atom, [H] | 421.2
C-H: [CH2]CCC(C)(C)C(C)(C)C + hydrogen atom, [H] | 423.8
C-H: [CH2]C(C)(C)C(C)(C)CCC + hydrogen atom, [H] | 424.1

CCCC(C)(C)C(C)=O:

C-C: [CH2]CC + C[C](C)C(C)=O | 321.0
C-C: CCC[C](C)C(C)=O + methyl radical, [CH3] | 324.8
C-C: CCC[C](C)C + acetyl radical, C[C]=O | 333.6
C-C: CCCC(C)(C)[C]=O + methyl radical, [CH3] | 346.3
C-C: ethyl radical, [CH2]C + [CH2]C(C)(C)C(C)=O | 369.2
C-C: methyl radical, [CH3] + [CH2]CC(C)(C)C(C)=O | 372.5
C-H: [CH2]C(=O)C(C)(C)CCC + hydrogen atom, [H] | 401.9
C-H: CC[CH]C(C)(C)C(C)=O + hydrogen atom, [H] | 411.8
C-H: C[CH]CC(C)(C)C(C)=O + hydrogen atom, [H] | 413.0
C-H: [CH2]CCC(C)(C)C(C)=O + hydrogen atom, [H] | 424.7
C-H: [CH2]C(C)(CCC)C(C)=O + hydrogen atom, [H] | 426.5

CCCC(C)(C)C(F)(F)F:

C-C: [CH2]CC + C[C](C)C(F)(F)F | 364.9
C-C: CCC[C](C)C(F)(F)F + methyl radical, [CH3] | 368.7
C-C: ethyl radical, [CH2]C + [CH2]C(C)(C)C(F)(F)F | 370.6
C-C: methyl radical, [CH3] + [CH2]CC(C)(C)C(F)(F)F | 372.6
C-C: CCC[C](C)C + F[C](F)F | 410.7
C-H: C[CH]CC(C)(C)C(F)(F)F + hydrogen atom, [H] | 411.6
C-H: CC[CH]C(C)(C)C(F)(F)F + hydrogen atom, [H] | 415.9
C-H: [CH2]CCC(C)(C)C(F)(F)F + hydrogen atom, [H] | 425.4
C-H: [CH2]C(C)(CCC)C(F)(F)F + hydrogen atom, [H] | 429.1
C-F: CCCC(C)(C)[C](F)F + fluorine atom, [F] | 532.0

CCCC(C)(C)CC:

C-C: CCC[C](C)C + ethyl radical, [CH2]C | 355.2
C-C: [CH2]CC + CC[C](C)C | 357.5
C-C: CCC[C](C)CC + methyl radical, [CH3] | 362.3
C-C: ethyl radical, [CH2]C + [CH2]C(C)(C)CC | 370.6
C-C: methyl radical, [CH3] + [CH2]CC(C)(C)CC | 371.5
C-C: [CH2]C(C)(C)CCC + methyl radical, [CH3] | 372.4
C-H: C[CH]CC(C)(C)CC + hydrogen atom, [H] | 410.6
C-H: C[CH]C(C)(C)CCC + hydrogen atom, [H] | 412.2
C-H: CC[CH]C(C)(C)CC + hydrogen atom, [H] | 413.3
C-H: [CH2]CC(C)(C)CCC + hydrogen atom, [H] | 422.2
C-H: [CH2]CCC(C)(C)CC + hydrogen atom, [H] | 424.3
C-H: [CH2]C(C)(CC)CCC + hydrogen atom, [H] | 426.7

CCCC(C)(C)CN:

C-C: CCC[C](C)C + [CH2]N | 330.5
C-N: [CH2]C(C)(C)CCC + amino radical, [NH2] | 358.6
C-C: [CH2]CC + C[C](C)CN | 359.4
C-C: CCC[C](C)CN + methyl radical, [CH3] | 363.5
C-C: ethyl radical, [CH2]C + [CH2]C(C)(C)CN | 367.3
C-C: methyl radical, [CH3] + [CH2]CC(C)(C)CN | 370.5
C-H: CCCC(C)(C)[CH]N + hydrogen atom, [H] | 389.2
C-H: C[CH]CC(C)(C)CN + hydrogen atom, [H] | 411.2
C-H: CC[CH]C(C)(C)CN + hydrogen atom, [H] | 412.8
N-H: CCCC(C)(C)C[NH] + hydrogen atom, [H] | 414.6
C-H: [CH2]CCC(C)(C)CN + hydrogen atom, [H] | 424.3
C-H: [CH2]C(C)(CN)CCC + hydrogen atom, [H] | 425.6

CCCC(C)(C)CO:

C-C: CCC[C](C)C + [CH2]O | 349.8
C-C: [CH2]CC + C[C](C)CO | 359.8
C-C: CCC[C](C)CO + methyl radical, [CH3] | 364.3
C-C: ethyl radical, [CH2]C + [CH2]C(C)(C)CO | 366.5
C-C: methyl radical, [CH3] + [CH2]CC(C)(C)CO | 370.7
C-O: [CH2]C(C)(C)CCC + hydroxyl radical, [OH] | 395.8
C-H: CCCC(C)(C)[CH]O + hydrogen atom, [H] | 398.5
C-H: C[CH]CC(C)(C)CO + hydrogen atom, [H] | 409.1
C-H: CC[CH]C(C)(C)CO + hydrogen atom, [H] | 411.9
C-H: [CH2]CCC(C)(C)CO + hydrogen atom, [H] | 424.4
C-H: [CH2]C(C)(CO)CCC + hydrogen atom, [H] | 424.7
O-H: CCCC(C)(C)C[O] + hydrogen atom, [H] | 435.4